# Computed enthalpies of isomers of C12H12N2O2 (gas phase, 298.15 K, machine-learned potential, ±0.011 eV)

isomer                                 relative enthalpy (eV)
C=CC[C@@H]1C(=O)NC(=O)[C@H]1c1ccncc1   0.000
C=CC[C@@H]1C(=O)NC(=O)[C@@H]1c1ccncc1  0.075